Computed isomers of C13H14FNO (gas phase, 298.15 K, ±0.3 kcal/mol):

isomer,ΔH relative to the lowest isomer listed (kcal/mol)
C=C[C@@H](N/C=C\c1ccc(F)cc1)[C@@H]1CO1,0.0
C=C[C@@H](N/C=C/c1ccc(F)cc1)[C@@H]1CO1,0.2
C=C[C@@H](N/C=C\c1ccc(F)cc1)[C@H]1CO1,0.4
C=C[C@@H](N/C=C/c1ccc(F)cc1)[C@H]1CO1,0.8